**Computed acidities of CON1CCC(CN)CC1=O (gas phase, 298.15 K, ±0.5 kcal/mol)**

| ion formed | atom | deprotonation enthalpy (kcal/mol) |
| --- | --- | --- |
| CON1CCC(CN)[CH-]C1=O | C | 366.0 |
| CON1CCC(C[NH-])CC1=O | N | 384.8 |